Calculated positions (Å) and forces (eV/Å, ±0.009), distorted molecules. Atoms in the order of the SMILES, hydrogens last

# C#C/C=C\CO[C@@H](C=C)C(C)(C)C

Energy above the relaxed shape: 0.479 eV

atom,x (Å),y (Å),z (Å),Fx (eV/Å),Fy (eV/Å),Fz (eV/Å)
C1,-0.386,-2.546,3.435,-1.290,-0.530,-3.730
C2,-0.775,-2.706,2.270,0.883,0.148,2.740
C3,-1.260,-2.935,0.950,-2.245,-0.447,1.516
C4,-0.609,-2.639,-0.140,3.033,1.271,-0.019
C5,0.812,-2.039,-0.134,-1.218,-0.585,-1.789
O6,0.835,-0.823,-0.874,-0.141,0.297,0.365
C7,0.295,0.285,-0.133,-0.290,-0.380,1.204
C8,1.325,0.776,0.894,-0.967,-0.605,0.136
C9,1.113,0.755,2.224,-1.968,-0.992,-2.184
C10,-0.176,1.350,-1.114,1.070,0.391,-0.567
C11,-0.736,2.549,-0.337,-1.064,-0.300,-1.370
C12,1.031,1.806,-1.961,-0.702,1.504,-1.147
C13,-1.223,0.751,-2.058,-0.598,0.413,0.661
H14,-0.066,-2.455,4.415,0.385,0.174,1.092
H15,-2.307,-3.296,0.858,0.845,0.123,0.241
H16,-1.048,-2.762,-1.074,-0.665,-0.250,-1.485
H17,1.202,-1.912,0.837,0.269,0.195,1.306
H18,1.473,-2.714,-0.677,0.011,0.009,-0.009
H19,-0.617,-0.049,0.433,0.649,0.083,-0.315
H20,2.276,1.072,0.487,0.226,0.185,-0.018
H21,0.173,0.370,2.644,0.437,0.273,-0.279
H22,1.838,1.060,2.874,1.759,0.771,1.641
H23,0.008,3.024,0.256,0.532,0.304,0.558
H24,-1.578,2.226,0.278,0.083,0.098,0.166
H25,-1.135,3.291,-1.065,0.275,-0.410,0.439
H26,1.812,2.344,-1.408,-0.283,-0.225,0.094
H27,1.488,0.981,-2.493,0.041,-0.205,-0.011
H28,0.653,2.547,-2.753,0.514,-0.991,1.028
H29,-0.809,-0.086,-2.623,-0.166,0.124,0.083
H30,-2.080,0.423,-1.433,0.354,-0.075,-0.515
H31,-1.602,1.532,-2.740,0.227,-0.367,0.169

# COc1ccc(CC(=O)/C=C(\O)C=O)cc1

Energy above the relaxed shape: 1.360 eV

atom,x (Å),y (Å),z (Å),Fx (eV/Å),Fy (eV/Å),Fz (eV/Å)
C1,-1.523,-2.175,-3.923,0.305,-2.385,0.817
O2,-0.255,-1.753,-3.514,0.765,1.246,0.571
C3,-0.162,-0.778,-2.523,0.223,-1.935,-1.672
C4,-1.252,-0.269,-1.878,-1.553,-0.339,-0.054
C5,-1.070,0.669,-0.905,0.844,1.771,1.774
C6,0.252,1.128,-0.540,-4.048,0.126,-0.643
C7,0.388,2.221,0.490,0.311,-2.379,1.462
C8,1.018,1.519,1.729,-2.864,-0.521,-0.897
O9,2.123,1.692,2.155,2.831,0.974,0.081
C10,0.193,0.544,2.418,-1.131,0.032,0.701
C11,0.646,0.019,3.581,0.387,-1.905,2.661
O12,1.907,0.122,4.184,-1.681,1.220,-3.717
C13,-0.258,-0.950,4.469,4.580,2.717,-1.502
O14,-1.361,-1.159,4.216,-4.630,-0.998,-0.853
C15,1.259,0.591,-1.274,3.065,1.365,1.756
C16,1.116,-0.377,-2.194,1.216,-1.828,-2.337
H17,-2.030,-2.664,-3.030,0.313,0.218,-1.334
H18,-2.152,-1.431,-4.315,-0.703,1.440,-0.314
H19,-1.312,-2.872,-4.770,-0.387,0.226,1.010
H20,-2.266,-0.616,-2.096,0.472,0.191,-0.057
H21,-1.951,1.122,-0.406,0.665,-0.426,-0.308
H22,-0.583,2.602,0.810,0.200,0.176,-0.329
H23,1.076,2.930,0.162,0.846,1.592,-0.470
H24,-0.887,0.386,2.214,0.997,-0.017,-0.078
H25,2.305,0.686,3.387,0.100,-0.584,1.875
H26,0.283,-1.371,5.277,0.730,-0.590,1.210
H27,2.272,0.940,-1.018,-0.346,-0.238,-0.286
H28,2.005,-0.845,-2.746,-1.509,0.847,0.931